# Conformers, calculated (gas phase, atoms numbered as in the SMILES, hydrogens last, machine-learned potential, ±0.4 kJ/mol)

## C=C(C#N)CO/C=C/Oc1ccccc1

| conformer | shape | energy above the lowest (kJ/mol) |
| --- | --- | --- |
| 1 | C1-C2-C5-O6 0°; C2-C5-O6-C7 180°; C5-O6-C7-C8 2°; C7-C8-O9-C10 136°; C8-O9-C10-C11 -19° | 0.0 |
| 2 | C1-C2-C5-O6 -7°; C2-C5-O6-C7 -79°; C5-O6-C7-C8 4°; C7-C8-O9-C10 -131°; C8-O9-C10-C11 -166° | 0.4 |
| 3 | C1-C2-C5-O6 0°; C2-C5-O6-C7 -180°; C5-O6-C7-C8 0°; C7-C8-O9-C10 -1°; C8-O9-C10-C11 -91° | 8.1 |
| 4 | C1-C2-C5-O6 -6°; C2-C5-O6-C7 -82°; C5-O6-C7-C8 9°; C7-C8-O9-C10 3°; C8-O9-C10-C11 -96° | 10.7 |

## C=C(C#N)CO/C=C\Oc1ccccc1

| conformer | shape | energy above the lowest (kJ/mol) |
| --- | --- | --- |
| 1 | C1-C2-C5-O6 13°; C2-C5-O6-C7 75°; C5-O6-C7-C8 -4°; C7-C8-O9-C10 -132°; C8-O9-C10-C11 15° | 0.0 |
| 2 | C1-C2-C5-O6 -134°; C2-C5-O6-C7 61°; C5-O6-C7-C8 25°; C7-C8-O9-C10 -142°; C8-O9-C10-C11 22° | 1.8 |
| 3 | C1-C2-C5-O6 -20°; C2-C5-O6-C7 -75°; C5-O6-C7-C8 0°; C7-C8-O9-C10 -139°; C8-O9-C10-C11 -168° | 3.3 |
| 4 | C1-C2-C5-O6 -7°; C2-C5-O6-C7 -82°; C5-O6-C7-C8 138°; C7-C8-O9-C10 -146°; C8-O9-C10-C11 24° | 4.1 |
| 5 | C1-C2-C5-O6 121°; C2-C5-O6-C7 173°; C5-O6-C7-C8 6°; C7-C8-O9-C10 134°; C8-O9-C10-C11 162° | 9.9 |